Bond dissociation enthalpy by substituent (calculated, isolated molecules, 298.15 K, from a machine-learned potential, ±2 kJ/mol)

substituent: molecule, product, bond dissociation enthalpy (kJ/mol)
- cyanomethyl: N#CCc1cccc(CCl)c1, N#CCc1c[c]ccc1 + [CH2]Cl, 419
- fluoromethyl: FCc1cccc(CCl)c1, FCc1c[c]ccc1 + [CH2]Cl, 421
- 4-methylphenyl: Cc1ccc(-c2cccc(CCl)c2)cc1, Cc1ccc(-c2c[c]ccc2)cc1 + [CH2]Cl, 422
- 4-chlorophenyl: ClCc1cccc(-c2ccc(Cl)cc2)c1, [CH2]Cl + Clc1ccc(-c2c[c]ccc2)cc1, 422
- 4-fluorophenyl: Fc1ccc(-c2cccc(CCl)c2)cc1, Fc1ccc(-c2c[c]ccc2)cc1 + [CH2]Cl, 422
- tert-butyl: CC(C)(C)c1cccc(CCl)c1, CC(C)(C)c1c[c]ccc1 + [CH2]Cl, 421
- phenoxy: ClCc1cccc(Oc2ccccc2)c1, [CH2]Cl + [c]1cccc(Oc2ccccc2)c1, 422
- 4-(trifluoromethyl)phenyl: FC(F)(F)c1ccc(-c2cccc(CCl)c2)cc1, FC(F)(F)c1ccc(-c2c[c]ccc2)cc1 + [CH2]Cl, 422
- amino: Nc1cccc(CCl)c1, Nc1c[c]ccc1 + [CH2]Cl, 421
- cyclopropyl: ClCc1cccc(C2CC2)c1, [CH2]Cl + [c]1cccc(C2CC2)c1, 421
- allyl: C=CCc1cccc(CCl)c1, C=CCc1c[c]ccc1 + [CH2]Cl, 421
- 2-hydroxyethyl: OCCc1cccc(CCl)c1, OCCc1c[c]ccc1 + [CH2]Cl, 422